**Heats of reaction (computed, gas phase, 298.15 K, ±2 kJ/mol)**

reaction                                                                            type                                                                heat of reaction (kJ/mol)  ΔG (kJ/mol)
N#CC=CC(F)F + water, O → N#CC(O)CC(F)F                                              reverse of the loss of water                                        -41                        5
NC(=O)C(O)CC(F)F → N#CC(O)CC(F)F + water, O                                         reverse of the addition of water to the C≡N bond                    99                         51
propane, CCC + CCC(O)[SiH3] → CC(C)CC(O)[SiH3] + methane, C                         reverse of the exchange of groups with methane                      -17                        -9
CC(C)CC(=O)[SiH3] + hydrogen, [H][H] → CC(C)CC(O)[SiH3]                             reverse of the loss of hydrogen from the alcohol                    -70                        -32
CS(=O)(=O)C1CC(Cl)C1S + hydrogen chloride, Cl → CS(=O)(=O)C1CCC1S + chlorine, ClCl  reverse of the chlorination of a saturated carbon                   126                        121
CCC(CS)S(C)(=O)=O → CS(=O)(=O)C1CCC1S + hydrogen, [H][H]                            reverse of the opening of the four-membered ring with hydrogen      127                        95
CC1NC(=O)CCS1 + hydrogen, [H][H] → CC1NC(O)CCS1                                     reverse of the loss of hydrogen from the alcohol                    -25                        14
CC1NC(O)CCS1=O + water, O → CC1NC(O)CCS1 + hydrogen peroxide, OO                    reverse of the oxidation of the sulfur atom with hydrogen peroxide  222                        216
[N-]=[N+]=CC(Br)CCN → [N-]=[N+]=CC=CCN + hydrogen bromide, Br                       reverse of the addition of hydrogen bromide to the C=C bond         58                         12
C=CC=[N+]=[N-] + ethylamine, CCN → [N-]=[N+]=CC=CCN + methane, C                    reverse of the exchange of groups with methane                      -19                        -12
NC1(F)CCCC(Cl)CC1 + hydrogen chloride, Cl → NC1(F)CCCCCC1 + chlorine, ClCl          reverse of the chlorination of a saturated carbon                   134                        131
NC1(F)CCCCC(Cl)C1 + hydrogen chloride, Cl → NC1(F)CCCCCC1 + chlorine, ClCl          reverse of the chlorination of a saturated carbon                   126                        124
FCCN=NCCl + hydrogen chloride, Cl → CN=NCCF + chlorine, ClCl                        reverse of the chlorination of a saturated carbon                   108                        106
CCN=NC + fluoromethane, CF → CN=NCCF + methane, C                                   reverse of the exchange of groups with methane                      -20                        -15
Fc1cc(Cl)cnc1F + hydrogen chloride, Cl → Fc1cccnc1F + chlorine, ClCl                reverse of the chlorination of the aromatic ring                    112                        110
O=[N+]([O-])c1cnc(F)c(F)c1 + water, O → Fc1cccnc1F + nitric acid, O[N+](=O)[O-]     reverse of the nitration of the aromatic ring with nitric acid      109                        104